Enthalpies of isomers, computed (gas phase, 298.15 K)

C7H12O2 (±0.008 eV)

| isomer | relative enthalpy (eV) |
| --- | --- |
| CCC/C(O)=C/[C@H]1CO1 | 0.000 |
| CCC/C(O)=C\[C@H]1CO1 | 0.182 |

C7H11F3OS (±0.02 eV)

| isomer | relative enthalpy (eV) |
| --- | --- |
| O[C@H]1C[C@H](S)CC[C@H]1C(F)(F)F | 0.000 |
| FC(F)(F)O[C@H]1CCCC[C@@H]1S | 0.040 |
| CC(C)CSC(=O)CC(F)(F)F | 0.079 |
| CC[C@]1(OC(F)(F)F)CCCS1 | 0.226 |
| FC(F)(F)O[C@H]1CCCCSC1 | 0.357 |
| CS[C@H]1CC[C@H](OC(F)(F)F)C1 | 0.385 |
| FC(F)(F)O[C@H]1CCCCCS1 | 0.477 |
| CS[C@H]1CCC[C@H](C(F)(F)F)O1 | 0.489 |
| CSC1(C(F)(F)F)CCOCC1 | 0.676 |
| C[S@](=O)[C@H]1CC[C@H](C(F)(F)F)C1 | 0.787 |
| CC(C)(C)C(=S)COC(F)(F)F | 0.958 |
| FC(F)(F)OCSCC1CCC1 | 1.407 |

C13H10N2O2 (±0.03 eV)

| isomer | relative enthalpy (eV) |
| --- | --- |
| CC(=O)Nc1ccc(-c2ccc(C#N)cc2)o1 | 0.000 |
| N#CCCC(=O)C(=O)Cc1ccc(C#N)cc1 | 0.583 |
| C=C[C@H](C#N)OC(=O)Cc1ccc(C#N)cc1 | 0.936 |
| O[C@H](c1cnoc1)c1ccnc2ccccc12 | 1.447 |
| CC#CCC(=O)O/N=C/c1ccc(C#N)cc1 | 3.130 |

C8H12O3 (±0.02 eV)

| isomer | relative enthalpy (eV) |
| --- | --- |
| CCC(=O)CCC(=O)C(C)=O | 0.000 |
| CC(C)[C@H](C=O)/C=C/C(=O)O | 0.057 |
| CCOC(=O)/C=C\CC(C)=O | 0.129 |
| C=CCOC(=O)CCC(C)=O | 0.217 |
| C=CCC/C(O)=C/CC(=O)O | 0.256 |
| CCCC(=O)/C=C/C(=O)OC | 0.284 |
| O=C1O[C@H](CO)C[C@@H]1C1CC1 | 0.536 |
| COC(=O)[C@]12CCCC[C@H]1O2 | 0.602 |
| CO/C=C/[C@H]1C[C@@H]1CC(=O)O | 1.177 |
| C=CC(=O)CCC(=O)COC | 1.217 |
| CC#CCOC(=O)OCCC | 1.311 |
| CC#CCOC(=O)CCOC | 1.951 |

C9H14N4O (±0.03 eV)

| isomer | relative enthalpy (eV) |
| --- | --- |
| C[C@H]1CCC[C@@H]1NC(=O)n1cncn1 | 0.000 |
| O=C(Nc1cc[nH]c1)[C@H]1CCNCN1 | 0.642 |
| N[C@H]1CNCN[C@@H]1Oc1ccccn1 | 0.850 |
| c1nc2c([nH]1)NC[C@H]1NCOC[C@@H]1C2 | 1.009 |
| ONc1cncc(NC2CCCC2)n1 | 2.067 |

C7H13NO2 (±0.009 eV)

| isomer | relative enthalpy (eV) |
| --- | --- |
| C1C[C@H]2CNCO[C@@H]2CO1 | 0.000 |
| C1C[C@H]2CNCO[C@H]2CO1 | 0.013 |

C10H16F3NO2 (±0.011 eV)

| isomer | relative enthalpy (eV) |
| --- | --- |
| CC(=O)NCO[C@@H]1CC[C@@H](C(F)(F)F)CC1 | 0.000 |
| CC(=O)NCO[C@@H]1CC[C@H](C(F)(F)F)CC1 | 0.013 |

C4H9OPS (±0.014 eV)

| isomer | relative enthalpy (eV) |
| --- | --- |
| CC(=O)C[P@H]CS | 0.000 |
| C=C[P@H]C[S@](C)=O | 1.403 |
| CSC[P@H][C@@H]1CO1 | 1.499 |